# Calculated bond dissociation enthalpies (isolated molecules, 298.15 K, machine-learned potential, ±0.6 kcal/mol)

## CCc1cccc(OCC2CC2)c1

bond	radicals formed	bond dissociation enthalpy (kcal/mol)
C-C	[CH3] (methyl radical) + [CH2]c1cccc(OCC2CC2)c1	77.9
C-C	[CH2]C (ethyl radical) + [c]1cccc(OCC2CC2)c1	101.9
C-O	CCc1c[c]ccc1 + [O]CC1CC1	101.3
C-O	CCc1cccc([O])c1 + [CH2]C1CC1	64.1
C-C	[CH2]Oc1cccc(CC)c1 + [CH]1CC1	97.0
C-H	[CH2]Cc1cccc(OCC2CC2)c1 + [H] (hydrogen atom)	101.8
C-H	C[CH]c1cccc(OCC2CC2)c1 + [H] (hydrogen atom)	87.2
C-H	CCc1[c]ccc(OCC2CC2)c1 + [H] (hydrogen atom)	113.5
C-H	CCc1c[c]cc(OCC2CC2)c1 + [H] (hydrogen atom)	112.2
C-H	CCc1cc[c]c(OCC2CC2)c1 + [H] (hydrogen atom)	112.7
C-H	CCc1cccc(O[CH]C2CC2)c1 + [H] (hydrogen atom)	94.4
C-H	CCc1cccc(OC[C]2CC2)c1 + [H] (hydrogen atom)	107.8
C-H	CCc1cccc(OCC2[CH]C2)c1 + [H] (hydrogen atom)	109.1
C-H	CCc1[c]c(OCC2CC2)ccc1 + [H] (hydrogen atom)	112.3

## OB(O)c1ccc(Cl)cc1

bond	radicals formed	bond dissociation enthalpy (kcal/mol)
B-O	[OH] (hydroxyl radical) + O[B]c1ccc(Cl)cc1	148.3
C-B	O[B]O + Clc1cc[c]cc1	118.2
C-Cl	OB(O)c1cc[c]cc1 + [Cl] (chlorine atom)	96.9
O-H	[O]B(O)c1ccc(Cl)cc1 + [H] (hydrogen atom)	115.2
C-H	OB(O)c1[c]cc(Cl)cc1 + [H] (hydrogen atom)	110.5
C-H	OB(O)c1c[c]c(Cl)cc1 + [H] (hydrogen atom)	114.2

## CC(=O)Oc1cccc(C#N)c1Br

bond	radicals formed	bond dissociation enthalpy (kcal/mol)
C-C	[CH3] (methyl radical) + N#Cc1cccc(O[C]=O)c1Br	95.8
C-O	C[C]=O (acetyl radical) + N#Cc1cccc([O])c1Br	77.4
C-O	CC([O])=O + N#Cc1ccc[c]c1Br	100.5
C-C	CC(=O)Oc1ccc[c]c1Br + [C]#N	132.3
C-Br	CC(=O)Oc1[c]c(C#N)ccc1 + [Br] (bromine atom)	81.8
C-H	[CH2]C(=O)Oc1cccc(C#N)c1Br + [H] (hydrogen atom)	98.8
C-H	CC(=O)Oc1[c]ccc(C#N)c1Br + [H] (hydrogen atom)	114.9
C-H	CC(=O)Oc1c[c]cc(C#N)c1Br + [H] (hydrogen atom)	114.2
C-H	CC(=O)Oc1cc[c]c(C#N)c1Br + [H] (hydrogen atom)	115.1

## CCNc1cccc(S)c1

bond	radicals formed	bond dissociation enthalpy (kcal/mol)
C-C	[CH3] (methyl radical) + [CH2]Nc1cccc(S)c1	81.4
C-N	[CH2]C (ethyl radical) + [NH]c1cccc(S)c1	73.5
C-N	CC[NH] + Sc1c[c]ccc1	100.8
C-S	CCNc1c[c]ccc1 + [SH] (sulfanyl radical)	87.8
C-H	[CH2]CNc1cccc(S)c1 + [H] (hydrogen atom)	102.0
C-H	C[CH]Nc1cccc(S)c1 + [H] (hydrogen atom)	90.9
N-H	CC[N]c1cccc(S)c1 + [H] (hydrogen atom)	88.9
C-H	CCNc1[c]ccc(S)c1 + [H] (hydrogen atom)	113.4
C-H	CCNc1c[c]cc(S)c1 + [H] (hydrogen atom)	112.3
C-H	CCNc1cc[c]c(S)c1 + [H] (hydrogen atom)	114.0
S-H	CCNc1cccc([S])c1 + [H] (hydrogen atom)	80.0
C-H	CCNc1[c]c(S)ccc1 + [H] (hydrogen atom)	113.0

## CCc1cccc(C(=O)OCN(C)C)c1

bond	radicals formed	bond dissociation enthalpy (kcal/mol)
C-C	[CH3] (methyl radical) + [CH2]c1cccc(C(=O)OCN(C)C)c1	78.2
C-C	[CH2]C (ethyl radical) + CN(C)COC(=O)c1c[c]ccc1	102.6
C-C	CCc1c[c]ccc1 + CN(C)CO[C]=O	105.9
C-O	CCc1cccc([C]=O)c1 + CN(C)C[O]	100.3
C-O	CCc1cccc(C([O])=O)c1 + [CH2]N(C)C	85.5
C-N	[CH2]OC(=O)c1cccc(CC)c1 + C[N]C	83.6
C-N	CCc1cccc(C(=O)OC[N]C)c1 + [CH3] (methyl radical)	82.0
C-H	[CH2]Cc1cccc(C(=O)OCN(C)C)c1 + [H] (hydrogen atom)	101.9
C-H	C[CH]c1cccc(C(=O)OCN(C)C)c1 + [H] (hydrogen atom)	87.6
C-H	CCc1[c]ccc(C(=O)OCN(C)C)c1 + [H] (hydrogen atom)	112.6
C-H	CCc1c[c]cc(C(=O)OCN(C)C)c1 + [H] (hydrogen atom)	112.7
C-H	CCc1cc[c]c(C(=O)OCN(C)C)c1 + [H] (hydrogen atom)	113.9
C-H	CCc1cccc(C(=O)O[CH]N(C)C)c1 + [H] (hydrogen atom)	96.0
C-H	[CH2]N(C)COC(=O)c1cccc(CC)c1 + [H] (hydrogen atom)	93.8
C-H	CCc1[c]c(C(=O)OCN(C)C)ccc1 + [H] (hydrogen atom)	113.5

## COCCC(CSC)c1ccccc1

bond	radicals formed	bond dissociation enthalpy (kcal/mol)
C-O	[CH3] (methyl radical) + CSCC(CC[O])c1ccccc1	84.0
C-O	C[O] (methoxy radical) + [CH2]CC(CSC)c1ccccc1	87.0
C-C	[CH2]OC + [CH2]C(CSC)c1ccccc1	87.4
C-C	[CH2]COC + CSC[CH]c1ccccc1	77.6
C-C	COCC[CH]c1ccccc1 + [CH2]SC	70.8
C-S	[CH2]C(CCOC)c1ccccc1 + C[S]	73.1
C-S	COCCC(C[S])c1ccccc1 + [CH3] (methyl radical)	73.7
C-C	COCC[CH]CSC + [c]1ccccc1 (phenyl radical)	101.0
C-H	[CH2]OCCC(CSC)c1ccccc1 + [H] (hydrogen atom)	96.3
C-H	CO[CH]CC(CSC)c1ccccc1 + [H] (hydrogen atom)	95.8
C-H	COC[CH]C(CSC)c1ccccc1 + [H] (hydrogen atom)	100.2
C-H	COCC[C](CSC)c1ccccc1 + [H] (hydrogen atom)	87.5
C-H	COCCC([CH]SC)c1ccccc1 + [H] (hydrogen atom)	93.2
C-H	[CH2]SCC(CCOC)c1ccccc1 + [H] (hydrogen atom)	93.5
C-H	COCCC(CSC)c1[c]cccc1 + [H] (hydrogen atom)	112.9
C-H	COCCC(CSC)c1c[c]ccc1 + [H] (hydrogen atom)	112.4
C-H	COCCC(CSC)c1cc[c]cc1 + [H] (hydrogen atom)	112.9

## CC(=O)NN1CC(C)CC1=O

bond	radicals formed	bond dissociation enthalpy (kcal/mol)
C-C	[CH3] (methyl radical) + CC1CC(=O)N(N[C]=O)C1	90.1
C-N	C[C]=O (acetyl radical) + CC1CC(=O)N([NH])C1	75.0
N-N	CC([NH])=O + CC1C[N]C(=O)C1	82.4
C-C	CC(=O)NN1C[CH]CC1=O + [CH3] (methyl radical)	88.8
C-H	[CH2]C(=O)NN1CC(C)CC1=O + [H] (hydrogen atom)	98.7
N-H	CC(=O)[N]N1CC(C)CC1=O + [H] (hydrogen atom)	90.9
C-H	CC(=O)NN1[CH]C(C)CC1=O + [H] (hydrogen atom)	95.8
C-H	C[C]1CC(=O)N(NC(C)=O)C1 + [H] (hydrogen atom)	96.7
C-H	[CH2]C1CC(=O)N(NC(C)=O)C1 + [H] (hydrogen atom)	101.9
C-H	CC(=O)NN1CC(C)[CH]C1=O + [H] (hydrogen atom)	95.7